## Conformers (calculated, gas phase, atoms numbered as in the SMILES, hydrogens last, from a machine-learned potential, ±0.4 kJ/mol)

### C[P@@](CCl)c1nc(C(N)=O)c2cc(C[C@H](O)Cl)ncc2n1

| conformer | shape | relative energy (kJ/mol) |
| --- | --- | --- |
| 1 | C1-P2-C3-Cl4 51°; C1-P2-C5-N6 -157°; N6-C7-C8-N9 0°; C7-C8-N9-H27 -1°; C12-C13-C14-C15 132°; hydrogen bond O16-H···N18 1.93 Å | 0.0 |
| 2 | C1-P2-C3-Cl4 48°; C1-P2-C5-N6 31°; N6-C7-C8-N9 1°; C7-C8-N9-H27 -1°; C12-C13-C14-C15 131°; hydrogen bond O16-H···N18 1.93 Å | 1.6 |
| 3 | C1-P2-C3-Cl4 -171°; C1-P2-C5-N6 -135°; N6-C7-C8-N9 0°; C7-C8-N9-H27 -2°; C12-C13-C14-C15 130°; hydrogen bond O16-H···N18 1.93 Å | 6.6 |
| 4 | C1-P2-C3-Cl4 51°; C1-P2-C5-N6 -158°; N6-C7-C8-N9 6°; C7-C8-N9-H27 -176°; C12-C13-C14-C15 119° | 12.9 |
| 5 | C1-P2-C3-Cl4 47°; C1-P2-C5-N6 32°; N6-C7-C8-N9 -7°; C7-C8-N9-H27 3°; C12-C13-C14-C15 -118° | 13.3 |

### CC(=O)Nc1cccc(OCC(N)=O)c1

| conformer | shape | relative energy (kJ/mol) |
| --- | --- | --- |
| 1 | C1-C2-N4-C5 176°; C2-N4-C5-C6 -176°; C8-C9-O10-C11 180°; C9-O10-C11-C12 -180°; O10-C11-C12-N13 1° | 0.0 |
| 2 | C1-C2-N4-C5 177°; C2-N4-C5-C6 -178°; C8-C9-O10-C11 -1°; C9-O10-C11-C12 -179°; O10-C11-C12-N13 1° | 0.2 |
| 3 | C1-C2-N4-C5 177°; C2-N4-C5-C6 1°; C8-C9-O10-C11 176°; C9-O10-C11-C12 74°; O10-C11-C12-N13 28° | 1.1 |
| 4 | C1-C2-N4-C5 -179°; C2-N4-C5-C6 -177°; C8-C9-O10-C11 -3°; C9-O10-C11-C12 76°; O10-C11-C12-N13 23° | 1.3 |
| 5 | C1-C2-N4-C5 176°; C2-N4-C5-C6 3°; C8-C9-O10-C11 -7°; C9-O10-C11-C12 78°; O10-C11-C12-N13 21° | 3.2 |

### c1ccc(Oc2ccc([C@@H]3CO3)[nH]2)cc1

| conformer | shape | relative energy (kJ/mol) |
| --- | --- | --- |
| 1 | C3-C4-O5-C6 2°; C4-O5-C6-C7 -94°; C8-C9-C10-C11 -130° | 0.0 |
| 2 | C3-C4-O5-C6 172°; C4-O5-C6-C7 100°; C8-C9-C10-C11 -132° | 0.2 |
| 3 | C3-C4-O5-C6 177°; C4-O5-C6-C7 95°; C8-C9-C10-C11 49° | 10.2 |

### COC(=O)c1cccc(NC(=O)c2ccc(Cl)cc2)c1

| conformer | shape | relative energy (kJ/mol) |
| --- | --- | --- |
| 1 | C1-O2-C3-O4 0°; O2-C3-C5-C6 -2°; C8-C9-N10-C11 9°; C9-N10-C11-O12 0°; N10-C11-C13-C14 26° | 0.0 |
| 2 | C1-O2-C3-O4 0°; O2-C3-C5-C6 -180°; C8-C9-N10-C11 13°; C9-N10-C11-O12 0°; N10-C11-C13-C14 -153° | 1.8 |
| 3 | C1-O2-C3-O4 0°; O2-C3-C5-C6 179°; C8-C9-N10-C11 168°; C9-N10-C11-O12 0°; N10-C11-C13-C14 154° | 3.5 |
| 4 | C1-O2-C3-O4 0°; O2-C3-C5-C6 2°; C8-C9-N10-C11 -165°; C9-N10-C11-O12 0°; N10-C11-C13-C14 -154° | 6.1 |

### COc1n[nH]c(P(C)C)c1C(=O)c1nc(C)nnc1Cl

| conformer | shape | relative energy (kJ/mol) |
| --- | --- | --- |
| 1 | C1-O2-C3-N4 -3°; N5-C6-P7-C8 127°; C6-C10-C11-O12 1°; C10-C11-C13-N14 97° | 0.0 |
| 2 | C1-O2-C3-N4 3°; N5-C6-P7-C8 13°; C6-C10-C11-O12 3°; C10-C11-C13-N14 -104° | 2.5 |
| 3 | C1-O2-C3-N4 -1°; N5-C6-P7-C8 113°; C6-C10-C11-O12 4°; C10-C11-C13-N14 96° | 2.6 |

### COC(=O)C/C(=N\CBr)OC

| conformer | shape | relative energy (kJ/mol) |
| --- | --- | --- |
| 1 | C1-O2-C3-O4 0°; O2-C3-C5-C6 157°; C3-C5-C6-N7 87°; C6-N7-C8-Br9 81°; C5-C6-O10-C11 178° | 0.0 |
| 2 | C1-O2-C3-O4 1°; O2-C3-C5-C6 -162°; C3-C5-C6-N7 -85°; C6-N7-C8-Br9 -81°; C5-C6-O10-C11 -177° | 0.1 |
| 3 | C1-O2-C3-O4 -1°; O2-C3-C5-C6 -44°; C3-C5-C6-N7 101°; C6-N7-C8-Br9 81°; C5-C6-O10-C11 178° | 3.0 |
| 4 | C1-O2-C3-O4 -1°; O2-C3-C5-C6 -166°; C3-C5-C6-N7 98°; C6-N7-C8-Br9 -72°; C5-C6-O10-C11 175° | 4.6 |
| 5 | C1-O2-C3-O4 1°; O2-C3-C5-C6 47°; C3-C5-C6-N7 -129°; C6-N7-C8-Br9 79°; C5-C6-O10-C11 -178° | 6.5 |